# Proton affinities, computed (gas phase, 298.15 K, ±2 kJ/mol)

## CC(=O)Oc1cccc(NCC(F)(F)F)c1

ion formed,atom,proton affinity (kJ/mol)
CC(=O)Oc1cccc([NH2+]CC(F)(F)F)c1,N,879
CC(=[OH+])Oc1cccc(NCC(F)(F)F)c1,O,849
CC(=O)[OH+]c1cccc(NCC(F)(F)F)c1,O,775

## CC(=O)Oc1cccc(NCC2CC2)c1

ion formed,atom,proton affinity (kJ/mol)
CC(=O)Oc1cccc([NH2+]CC2CC2)c1,N,938
CC(=[OH+])Oc1cccc(NCC2CC2)c1,O,868
CC(=O)[OH+]c1cccc(NCC2CC2)c1,O,786

## CC(=O)Oc1cccc(NCCl)c1

ion formed,atom,proton affinity (kJ/mol)
CC(=O)Oc1cccc([NH2+]CCl)c1,N,874
CC(=[OH+])Oc1cccc(NCCl)c1,O,854

## CC(=O)Oc1cccc(NCF)c1

ion formed,atom,proton affinity (kJ/mol)
CC(=O)Oc1cccc([NH2+]CF)c1,N,868
CC(=O)[OH+]c1cccc(NCF)c1,O,773

## CC(=O)Oc1cccc(NCN(C)C)c1

ion formed,atom,proton affinity (kJ/mol)
CC(=O)Oc1cccc(NC[NH+](C)C)c1,N,996
CC(=O)Oc1cccc([NH2+]CN(C)C)c1,N,934
CC(=O)[OH+]c1cccc(NCN(C)C)c1,O,789

## CC(=O)c1cccc(NCC(N)=O)c1

ion formed,atom,proton affinity (kJ/mol)
CC(=O)c1cccc([NH2+]CC(N)=O)c1,N,918
CC(=O)c1cccc(NCC(N)=[OH+])c1,O,902
CC(=[OH+])c1cccc(NCC(N)=O)c1,O,879

## CC(=O)c1cccc(NCC2CC2)c1

ion formed,atom,proton affinity (kJ/mol)
CC(=O)c1cccc([NH2+]CC2CC2)c1,N,925
CC(=[OH+])c1cccc(NCC2CC2)c1,O,886

## CC(=O)c1cccc(NCC=O)c1

ion formed,atom,proton affinity (kJ/mol)
CC(=O)c1cccc([NH2+]CC=O)c1,N,893
CC(=[OH+])c1cccc(NCC=O)c1,O,874